Enthalpies of isomers (computed, gas phase, 298.15 K)

C14H20N4O3 (±0.3 kcal/mol):

isomer,enthalpy above the lowest of these (kcal/mol)
CC(C)[C@@H]1C[C@H]2CNC[C@H](OC(=O)c3cnncn3)[C@@H]2O1,2.1
CC(C)[C@@H]1C[C@@H]2CNC[C@H](OC(=O)c3cnncn3)[C@@H]2O1,0.0
CC(C)[C@@H]1C[C@H]2CNC[C@@H](OC(=O)c3cnncn3)[C@H]2O1,1.2
CC(C)[C@@H]1C[C@@H]2CNC[C@H](OC(=O)c3cnncn3)[C@H]2O1,2.9

C6H5NO (±0.4 kcal/mol):

isomer,enthalpy above the lowest of these (kcal/mol)
O=Cc1ccccn1,0.0
[C-]#[N+]Cc1ccco1,37.2
C#C/C=C/C=N/C=O,56.7
Cc1ccc(C#N)o1,10.4
C#CC[C@@H](C#C)N=O,128.7
C#C[C@@H](C=C)N=C=O,51.5

C8H16N2O2 (±0.5 kcal/mol):

isomer,enthalpy above the lowest of these (kcal/mol)
CC(=O)N[C@@H]1CCC[C@@H](CO)N1,0.0
COC(=O)[C@@H]1CCC[C@H](CN)N1,9.7
CO[C@@H]1CCC[C@H](NC(C)=O)N1,9.5
CC(=O)O[C@@H]1CCC[C@@H](CN)N1,1.3

C2H3N3O3S (±0.4 kcal/mol):

isomer,enthalpy above the lowest of these (kcal/mol)
NS(=O)(=O)c1cnon1,29.9
NS(=O)(=O)c1ncon1,6.1
NS(=O)(=O)c1ncno1,7.5
NS(=O)(=O)c1conn1,17.8
CS(=O)(=O)c1nnno1,35.7
NS(=O)(=O)c1nnco1,0.0

C4H9ClO3 (±0.18 kcal/mol):

isomer,enthalpy above the lowest of these (kcal/mol)
OC[C@@H](O)[C@H](O)CCl,0.0
OC[C@@H](O)[C@@H](O)CCl,0.4

C14H12O (±0.7 kcal/mol):

isomer,enthalpy above the lowest of these (kcal/mol)
O=CC(c1ccccc1)c1ccccc1,0.0
C#CC[C@@H](c1ccccc1)c1ccco1,47.6
C#CCC(=O)/C(=C/C=C)c1ccccc1,57.9